# Deprotonation enthalpies, computed (gas phase, 298.15 K, ±0.02 eV)

## NCC(=O)C=CCC=O

{"ion_formed": "NCC(=O)C=C[CH-]C=O", "atom": "C", "deprotonation_enthalpy_ev": 14.297}
{"ion_formed": "N[CH-]C(=O)C=CCC=O", "atom": "C", "deprotonation_enthalpy_ev": 15.194}
{"ion_formed": "[NH-]CC(=O)C=CCC=O", "atom": "N", "deprotonation_enthalpy_ev": 16.251}

## NCC(=O)C=CCCO

{"ion_formed": "N[CH-]C(=O)C=CCCO", "atom": "C", "deprotonation_enthalpy_ev": 15.058}
{"ion_formed": "NCC(=O)C=CCC[O-]", "atom": "O", "deprotonation_enthalpy_ev": 15.789}
{"ion_formed": "[NH-]CC(=O)C=CCCO", "atom": "N", "deprotonation_enthalpy_ev": 16.304}